**Proton affinities (calculated, gas phase, 298.15 K, ±0.5 kcal/mol)**

CCN(C)c1cnsc1:

| ion formed | atom | proton affinity (kcal/mol) |
| --- | --- | --- |
| CC[NH+](C)c1cnsc1 | N | 219.5 |
| CCN(C)c1c[nH+]sc1 | N | 219.2 |

CCN(N)c1cnco1:

| ion formed | atom | proton affinity (kcal/mol) |
| --- | --- | --- |
| CCN(N)c1c[nH+]co1 | N | 222.0 |
| CC[NH+](N)c1cnco1 | N | 209.0 |
| CCN([NH3+])c1cnco1 | N | 207.4 |